# Conformers of N#COC(=O)c1snnc1Br (computed, gas phase, atoms numbered as in the SMILES, hydrogens last, ±0.1 kcal/mol)

conformer	shape	ΔE (kcal/mol)
1	C2-O3-C4-O5 -1°; O3-C4-C6-S7 0°	0.00
2	C2-O3-C4-O5 1°; O3-C4-C6-S7 -179°	0.93